Bond dissociation enthalpies, calculated (gas phase, 298.15 K, ±0.02 eV):

C=CC(C)CC(C)=O

| bond | radicals formed | bond dissociation enthalpy (eV) |
| --- | --- | --- |
| C-C | vinyl radical, [CH]=C + C[CH]CC(C)=O | 4.291 |
| C-C | C=C[CH]CC(C)=O + methyl radical, [CH3] | 3.252 |
| C-C | C=C[CH]C + [CH2]C(C)=O | 2.957 |
| C-C | [CH2]C(C)C=C + acetyl radical, C[C]=O | 3.639 |
| C-C | C=CC(C)C[C]=O + methyl radical, [CH3] | 3.658 |
| C-H | [CH]=CC(C)CC(C)=O + hydrogen atom, [H] | 4.796 |
| C-H | C=[C]C(C)CC(C)=O + hydrogen atom, [H] | 4.666 |
| C-H | C=C[C](C)CC(C)=O + hydrogen atom, [H] | 3.588 |
| C-H | [CH2]C(C=C)CC(C)=O + hydrogen atom, [H] | 4.434 |
| C-H | C=CC(C)[CH]C(C)=O + hydrogen atom, [H] | 4.009 |
| C-H | [CH2]C(=O)CC(C)C=C + hydrogen atom, [H] | 4.182 |

OB(O)c1ccoc1

| bond | radicals formed | bond dissociation enthalpy (eV) |
| --- | --- | --- |
| B-O | hydroxyl radical, [OH] + O[B]c1ccoc1 | 6.518 |
| C-B | O[B]O + [c]1ccoc1 | 5.514 |
| O-H | [O]B(O)c1ccoc1 + hydrogen atom, [H] | 5.094 |
| C-H | OB(O)c1[c]coc1 + hydrogen atom, [H] | 5.150 |
| C-H | OB(O)c1c[c]oc1 + hydrogen atom, [H] | 5.203 |
| C-H | OB(O)c1[c]occ1 + hydrogen atom, [H] | 5.203 |

Cc1cc(F)on1

| bond | radicals formed | bond dissociation enthalpy (eV) |
| --- | --- | --- |
| C-C | methyl radical, [CH3] + Fc1c[c]no1 | 4.780 |
| C-F | Cc1c[c]on1 + fluorine atom, [F] | 5.600 |
| C-H | [CH2]c1cc(F)on1 + hydrogen atom, [H] | 4.067 |
| C-H | Cc1[c]c(F)on1 + hydrogen atom, [H] | 5.317 |